Computed conformers (gas phase, atoms numbered as in the SMILES, hydrogens last, ±0.4 kJ/mol)

Cc1ncn([C@@H](C)C(=O)[C@@H]2[C@H](CO)CS[C@@H]2S(C)(=O)=O)n1

| conformer | shape | energy above the lowest (kJ/mol) |
| --- | --- | --- |
| 1 | C4-N5-C6-C7 -26°; N5-C6-C8-O9 179°; C6-C8-C10-C11 -53°; C10-C11-C12-O13 48°; C11-C12-O13-H34 -101°; hydrogen bond O13-H···O20 1.88 Å | 0.0 |
| 2 | C4-N5-C6-C7 134°; N5-C6-C8-O9 166°; C6-C8-C10-C11 -160°; C10-C11-C12-O13 -178°; C11-C12-O13-H34 177° | 2.9 |
| 3 | C4-N5-C6-C7 -38°; N5-C6-C8-O9 -122°; C6-C8-C10-C11 -136°; C10-C11-C12-O13 44°; C11-C12-O13-H34 70° | 6.0 |
| 4 | C4-N5-C6-C7 129°; N5-C6-C8-O9 170°; C6-C8-C10-C11 -150°; C10-C11-C12-O13 175°; C11-C12-O13-H34 -80° | 9.1 |
| 5 | C4-N5-C6-C7 -43°; N5-C6-C8-O9 -125°; C6-C8-C10-C11 -167°; C10-C11-C12-O13 170°; C11-C12-O13-H34 -80° | 12.3 |

Cc1ncnc(C(=O)N[C@@H]2NCC[C@@H](Br)N2CO)c1N

| conformer | shape | energy above the lowest (kJ/mol) |
| --- | --- | --- |
| 1 | N5-C6-C7-O8 180°; C6-C7-N9-C10 179°; C7-N9-C10-N11 -134°; C14-N16-C17-O18 -36°; N16-C17-O18-H35 84°; N9 on C10 equatorial; Br15 on C14 axial; C17 on N16 equatorial; hydrogen bond N20-H···O8 1.94 Å | 0.0 |
| 2 | N5-C6-C7-O8 -177°; C6-C7-N9-C10 171°; C7-N9-C10-N11 -131°; C14-N16-C17-O18 -66°; N16-C17-O18-H35 -64°; N9 on C10 equatorial; Br15 on C14 axial; C17 on N16 equatorial; hydrogen bond N20-H···O8 1.94 Å | 4.3 |
| 3 | N5-C6-C7-O8 179°; C6-C7-N9-C10 -180°; C7-N9-C10-N11 -70°; C14-N16-C17-O18 87°; N16-C17-O18-H35 -59°; hydrogen bond N20-H···O8 1.94 Å | 10.0 |
| 4 | N5-C6-C7-O8 -176°; C6-C7-N9-C10 -171°; C7-N9-C10-N11 -59°; C14-N16-C17-O18 61°; N16-C17-O18-H35 45°; N9 on C10 axial; Br15 on C14 equatorial; C17 on N16 axial; hydrogen bond N11-H···O8 2.23 Å; hydrogen bond O18-H···N11 2.12 Å; hydrogen bond N20-H···O8 1.94 Å | 15.1 |
| 5 | N5-C6-C7-O8 147°; C6-C7-N9-C10 -33°; C7-N9-C10-N11 -94°; C14-N16-C17-O18 75°; N16-C17-O18-H35 61°; N9 on C10 equatorial; Br15 on C14 axial; C17 on N16 equatorial; hydrogen bond O18-H···N5 1.92 Å; hydrogen bond N20-H···O8 2.00 Å | 19.7 |

Cc1ncnc(C(=O)OC=O)n1

| conformer | shape | energy above the lowest (kJ/mol) |
| --- | --- | --- |
| 1 | N5-C6-C7-O8 0°; C6-C7-O9-C10 180°; C7-O9-C10-O11 -180° | 0.0 |
| 2 | N5-C6-C7-O8 180°; C6-C7-O9-C10 -180°; C7-O9-C10-O11 -179° | 0.1 |
| 3 | N5-C6-C7-O8 -146°; C6-C7-O9-C10 48°; C7-O9-C10-O11 14° | 1.9 |
| 4 | N5-C6-C7-O8 31°; C6-C7-O9-C10 49°; C7-O9-C10-O11 13° | 2.3 |
| 5 | N5-C6-C7-O8 152°; C6-C7-O9-C10 147°; C7-O9-C10-O11 -20° | 9.5 |